Geometry and vibrations of CC(C)(C)O[C@@]12CCSCC[C@H]1SCC2, C12H22OS2, calculated (isolated molecules, Å, at the energy minimum)

37
CC(C)(C)O[C@@]12CCSCC[C@H]1SCC2 C12H22OS2
C -1.172 1.699 1.965
C 0.084 1.225 1.246
C 0.997 0.523 2.246
C 0.811 2.429 0.661
O -0.451 0.291 0.287
C 0.153 -0.157 -0.926
C 1.527 -0.828 -0.775
C 1.684 -2.042 0.133
S 0.659 -3.481 -0.242
C -0.905 -2.838 0.398
C -1.713 -1.983 -0.574
C -0.904 -1.112 -1.530
S -2.091 -0.077 -2.483
C -1.124 1.443 -2.288
C 0.276 0.951 -1.987
H -1.835 2.204 1.265
H -0.917 2.387 2.771
H -1.703 0.847 2.386
H 1.218 1.199 3.073
H 0.505 -0.360 2.651
H 1.944 0.229 1.798
H 1.055 3.105 1.481
H 0.185 2.970 -0.046
H 1.746 2.151 0.179
H 1.837 -1.116 -1.782
H 2.241 -0.066 -0.443
H 1.506 -1.790 1.175
H 2.713 -2.395 0.058
H -1.489 -3.703 0.709
H -0.662 -2.265 1.292
H -2.335 -2.632 -1.194
H -2.385 -1.345 -0.002
H -0.389 -1.755 -2.243
H -1.176 2.017 -3.211
H -1.526 2.037 -1.469
H 0.686 0.489 -2.887
H 0.950 1.750 -1.693

Frequencies (harmonic, cm-1): 49, 78, 99, 131, 133, 174, 200, 211, 240, 246, 280, 304, 315, 318, 335, 353, 366, 388, 413, 420, 451, 463, 505, 516, 576, 588, 668, 703, 708, 715, 729, 794, 833, 850, 869, 894, 924, 930, 959, 973, 981, 990, 1004, 1017, 1030, 1048, 1054, 1084, 1104, 1124, 1158, 1168, 1195, 1205, 1223, 1230, 1240, 1266, 1268, 1279, 1292, 1308, 1321, 1348, 1359, 1381, 1389, 1396, 1400, 1403, 1425, 1459, 1467, 1472, 1479, 1483, 1485, 1490, 1492, 1504, 1508, 1513, 1530, 3018, 3038, 3040, 3041, 3045, 3054, 3056, 3065, 3068, 3070, 3081, 3100, 3112, 3115, 3116, 3125, 3126, 3128, 3130, 3134, 3135, 3149
Zero-point energy: 204.7 kcal/mol
Entropy at 298.15 K (vibrations below 60 cm^-1 counted as 60): 514.0 J/(mol K)
Rotational constants (GHz): 0.571, 0.479, 0.344